Calculated geometry (isolated molecules, Å, at the energy minimum)

37
C15H13BrF5NO2
H 2.251 -3.358 -0.243
C -0.418 1.645 -2.979
C -0.639 2.470 4.430
F 0.688 -4.560 -2.840
H -1.147 4.132 1.074
H 2.866 -1.025 -0.355
C -0.583 1.526 0.994
C -1.093 -1.274 -0.919
C 1.679 -2.707 -0.906
C 0.249 -3.218 -0.940
C -0.933 3.832 4.441
F 0.615 1.326 -3.765
F 0.836 -5.484 -0.866
C -1.011 3.694 2.052
F -1.359 2.167 -3.749
C -0.713 2.339 2.167
H -1.006 4.371 5.372
C -0.465 0.888 -0.024
H 2.109 -2.800 -1.904
C 1.190 -0.273 -1.452
C -1.121 4.447 3.213
C 1.805 -1.254 -0.451
C 0.141 -4.576 -1.602
H -1.058 -1.487 0.151
O -0.642 -2.381 -1.658
Br -0.373 1.593 6.086
O -0.948 0.584 -2.351
H -0.890 -4.911 -1.691
H -2.125 -1.076 -1.203
H -0.125 -3.344 0.084
H 1.726 0.674 -1.437
H 1.268 -0.685 -2.457
H 1.375 -1.111 0.544
H -1.349 5.502 3.163
F 0.015 2.594 -2.145
C -0.290 0.012 -1.186
N -0.527 1.726 3.351
SMILES: FC(F)[C@H]1CCC[C@@](C#Cc2cccc(Br)n2)(OC(F)(F)F)CO1

32
C12H14BrF2N3
C -0.114 0.304 0.589
C -0.095 1.508 -0.347
C 0.652 -3.270 -1.725
H -2.775 1.380 2.515
H -1.169 3.873 -1.349
C 1.424 -2.841 -0.650
C -0.434 2.795 0.401
H -1.996 3.591 1.657
N 2.500 -3.521 -0.235
C -1.782 2.676 1.106
H -1.443 -0.665 1.973
N 2.129 -5.133 -1.951
C -1.461 0.187 1.293
C 1.056 -4.436 -2.348
H 0.674 0.430 1.346
H 1.813 -1.375 0.916
H 0.883 1.589 -0.822
C -0.431 3.963 -0.551
C -1.798 1.472 2.041
H -0.212 -2.706 -2.041
N 0.117 -0.894 -0.198
F -0.681 5.122 0.117
Br 4.290 -5.585 -0.336
H -2.569 2.559 0.354
C 1.120 -1.610 0.104
H 0.344 3.001 1.143
H 0.516 -4.841 -3.193
H -0.830 1.335 -1.139
C 2.776 -4.623 -0.917
H -2.224 -0.018 0.537
H -1.071 1.630 2.842
F 0.792 4.103 -1.131
SMILES: FC(F)[C@H]1CCC[C@@H](/N=C/c2ccnc(Br)n2)C1

32
C12H14BrF2N3
H -0.399 -1.318 -2.749
F 3.849 1.161 0.179
H 0.731 1.900 -0.448
C 1.963 1.122 -2.030
H -4.561 -1.153 3.556
N -0.209 -2.053 -0.191
Br -1.979 2.647 2.181
C 0.443 -0.881 -2.209
C -3.712 -0.847 2.959
H 2.105 -0.790 -0.031
C 2.696 1.884 0.259
C -1.039 -2.238 0.754
H 1.277 -1.581 -2.291
H 2.443 1.985 1.314
C -2.952 -1.768 2.257
H 1.105 0.350 -3.852
H -3.179 -2.823 2.283
N -3.445 0.462 2.947
F 2.982 3.127 -0.219
C 0.823 0.470 -2.806
H 2.865 0.512 -2.123
H 2.192 2.105 -2.440
N -1.595 0.033 1.503
H -0.779 -0.064 -0.643
H -1.191 -3.270 1.066
C 1.244 -0.121 0.036
H 0.968 -0.022 1.086
H -0.048 1.132 -2.789
C -1.880 -1.277 1.514
C -2.397 0.807 2.215
C 0.079 -0.734 -0.737
C 1.600 1.242 -0.553
SMILES: FC(F)[C@H]1CCC[C@@H](/N=C\c2ccnc(Br)n2)C1

48
C16H25F3N2O2
C -1.967 -0.110 -1.298
H -0.616 -4.508 1.619
C 1.828 1.657 -2.429
F 2.216 5.012 0.227
C -0.714 -1.846 -0.192
H -3.811 -1.748 1.165
H -2.649 0.133 1.893
C -1.962 -0.089 1.075
O 0.721 0.186 -0.092
H -2.810 -2.196 3.387
H 2.670 0.119 0.562
N -1.497 -1.503 -1.359
C 0.993 4.414 0.139
F 0.224 5.215 -0.647
H 0.824 -3.505 1.615
H 3.660 1.116 -1.428
H -0.350 -1.935 2.925
H -2.576 -3.865 2.820
H 2.292 1.687 -3.415
H -1.244 -3.765 -0.392
C -1.580 -1.552 1.025
C 0.699 -1.224 -0.163
H 1.263 -1.634 0.683
H 0.827 1.239 -2.561
H -1.140 0.604 -1.365
C 1.717 3.068 -1.862
H 0.094 2.644 -0.518
C -2.407 -2.815 2.587
C -0.238 -3.517 1.372
H 1.180 -1.583 -1.078
H 1.480 2.089 1.457
C 1.931 2.135 0.464
H -2.658 0.045 -2.123
H 2.711 3.521 -1.809
C 2.632 0.750 -1.504
H 2.689 -0.262 -1.905
C -2.913 -2.358 1.213
C 2.040 0.728 -0.098
H -0.957 -1.633 -2.208
H 1.111 3.696 -2.514
H -1.095 0.566 1.142
C -0.982 -2.404 2.173
O -2.701 0.152 -0.124
F -3.128 -3.440 0.373
C 1.113 3.036 -0.460
N -0.414 -3.278 -0.082
H 0.559 4.412 1.139
H 2.936 2.548 0.573
SMILES: FC(F)[C@H]1CCC[C@H](OC[C@]23NCOC[C@]24[C@H](CN3)C[C@@H]4F)C1

48
C16H25F3N2O2
H -0.373 1.021 -1.705
H 3.669 1.534 -0.926
H 3.236 -1.451 -0.223
C -4.077 -2.238 -1.193
O -2.924 1.631 -1.812
N -0.834 1.121 -0.807
H 2.515 2.554 2.608
H -3.358 -1.268 -3.154
H 4.060 0.653 2.808
C -3.025 -1.678 -2.202
H -1.069 -0.397 1.614
H 1.498 0.293 2.608
C -0.137 -1.175 -0.542
F 5.591 1.726 -0.485
C 1.532 0.873 1.681
H 1.663 0.451 -0.411
C -3.571 0.526 -1.215
H -1.489 2.990 -1.403
C 2.664 1.893 1.754
C -3.107 -1.718 -0.094
C -3.037 -0.976 1.227
H 0.401 -0.972 -1.475
H -3.955 0.821 -0.235
C 4.262 0.207 0.731
H -3.904 -0.345 1.426
F -2.066 -2.639 -2.474
H 0.569 1.367 1.553
H -2.301 2.298 0.034
H -5.023 -1.709 -1.259
C 4.498 0.918 -0.581
F 4.768 0.013 -1.564
N -1.824 -0.129 0.997
C 1.745 -0.097 0.532
C -1.887 2.084 -0.954
H -0.490 -2.201 -0.587
C 3.100 -0.784 0.628
H -4.420 0.294 -1.854
H 5.185 -0.345 0.922
H -2.887 -1.624 2.088
O 0.741 -1.113 0.563
H 3.089 -1.404 1.527
H 2.635 2.533 0.868
C -1.321 -0.202 -0.407
C -2.614 -0.682 -1.088
H -4.244 -3.311 -1.243
C 4.023 1.206 1.866
H 4.828 1.939 1.894
H -2.337 -2.488 -0.040
SMILES: FC(F)[C@H]1CCC[C@H](OC[C@@]23NCOC[C@]24[C@@H](CN3)C[C@@H]4F)C1

22
C7H12F2S
C 1.526 -0.058 -1.001
H 1.881 1.530 0.424
H 0.887 -2.024 -0.396
H 1.528 -0.032 1.149
C 0.640 -1.289 -1.168
F -1.782 2.068 1.867
C 1.260 0.641 0.327
F 0.272 2.804 1.913
H 0.813 -1.767 -2.131
H -2.159 0.066 0.350
C -0.832 -0.921 -1.032
H -1.457 -3.062 -0.239
H -1.109 -0.254 -1.854
C -0.481 1.678 1.781
H -0.466 1.752 -0.315
H 1.331 0.641 -1.819
H -0.270 1.035 2.637
C -0.214 1.016 0.455
H 2.576 -0.342 -1.071
C -1.108 -0.213 0.290
S -1.924 -2.352 -1.274
H -0.912 -0.915 1.108
SMILES: FC(F)[C@H]1CCC[C@@H](S)C1